Bond dissociation enthalpy by substituent (computed, gas phase, 298.15 K, from a machine-learned potential, ±2 kJ/mol)

substituent: molecule; product; bond dissociation enthalpy (kJ/mol)
methyl: C=Cc1cccnc1C; C=Cc1cc[c]nc1C + [H]; 449.0
H: C=Cc1cccnc1 (3-vinylpyridine); C=Cc1cc[c]nc1 + [H]; 450.2
acetamido: C=Cc1cccnc1NC(C)=O; C=Cc1cc[c]nc1NC(C)=O + [H]; 451.5
phosphono: C=Cc1cccnc1P(=O)(O)O; C=Cc1cc[c]nc1P(=O)(O)O + [H]; 457.5
nitro: C=Cc1cccnc1[N+](=O)[O-]; C=Cc1cc[c]nc1[N+](=O)[O-] + [H]; 458.2

vinyl: C=CCC(O)CC(C)=O; [CH2]C=C + CC(=O)C[CH]O; 301.9
acetyl: CC(=O)CC(O)CC(C)=O; [CH2]C(C)=O + CC(=O)C[CH]O; 341.3
tert-butyl: CC(=O)CC(O)CC(C)(C)C; CC(=O)C[CH]O + [CH2]C(C)(C)C; 356.2
H: CC(=O)CC(C)O; CC(=O)C[CH]O + [CH3]; 363.7
hydroxymethyl: CC(=O)CC(O)CCO; CC(=O)C[CH]O + [CH2]CO; 371.6

methylthio: CSCNS(=O)(=O)CNC(C)=O; CSCN[S](=O)=O + [CH2]NC(C)=O; 289.4
methoxy: COCNS(=O)(=O)CNC(C)=O; COCN[S](=O)=O + [CH2]NC(C)=O; 290.2
fluoro: CC(=O)NCS(=O)(=O)NCF; [CH2]NC(C)=O + O=[S](=O)NCF; 294.3
cyano: CC(=O)NCS(=O)(=O)NCC#N; [CH2]NC(C)=O + N#CCN[S](=O)=O; 297.1
formyl: CC(=O)NCS(=O)(=O)NCC=O; [CH2]NC(C)=O + O=CCN[S](=O)=O; 299.6